Deprotonation enthalpies, computed (gas phase, 298.15 K, ±0.6 kcal/mol):

C#Cc1cc(CC)n[nH]1:

ion formed	atom	deprotonation enthalpy (kcal/mol)
C#Cc1cc(CC)n[n-]1	N	346.7
[C-]#Cc1cc(CC)n[nH]1	C	365.0

CC(C)(C)c1cccc(NC(=O)CF)c1:

ion formed	atom	deprotonation enthalpy (kcal/mol)
CC(C)(C)c1cccc([N-]C(=O)CF)c1	N	345.5
CC(C)(C)c1cccc(NC(=O)[CH-]F)c1	C	367.0

COC(=O)c1cccc2ccc(S)nc12:

ion formed	atom	deprotonation enthalpy (kcal/mol)
COC(=O)c1cccc2ccc([S-])nc12	S	331.7

CC(=O)OC1CC(S(C)(=O)=O)CCC1=O:

ion formed	atom	deprotonation enthalpy (kcal/mol)
CC(=O)OC1CC(S(C)(=O)=O)C[CH-]C1=O	C	350.9
CC(=O)O[C-]1CC(S(C)(=O)=O)CCC1=O	C	351.4
[CH2-]C(=O)OC1CC(S(C)(=O)=O)CCC1=O	C	353.5
[CH2-]S(=O)(=O)C1CCC(=O)C(OC(C)=O)C1	C	355.5
CC(=O)OC1C[C-](S(C)(=O)=O)CCC1=O	C	355.6

FC(F)(F)c1ccc(C2NC2CCl)cc1:

ion formed	atom	deprotonation enthalpy (kcal/mol)
FC(F)(F)c1ccc(C2[N-]C2CCl)cc1	N	363.0

OC1CCNC2CCC2C1:

ion formed	atom	deprotonation enthalpy (kcal/mol)
[O-]C1CCNC2CCC2C1	O	372.4
OC1CC[N-]C2CCC2C1	N	376.8